# Computed conformers (gas phase, atoms numbered as in the SMILES, hydrogens last, machine-learned potential, ±0.004 eV)

## C[C@H]1[C@H]([C@@H](N)O)CCCN1C

{"conformer": "1", "shape": "C2-C3-C4-N5 -177°; C3-C4-N5-H18 -76°; C3-C4-O6-H20 -165°; C1 on C2 equatorial; C4 on C3 equatorial; C11 on N10 equatorial", "energy_above_the_lowest_ev": 0.000}
{"conformer": "2", "shape": "C2-C3-C4-N5 -180°; C3-C4-N5-H18 69°; C3-C4-O6-H20 57°; C1 on C2 equatorial; C4 on C3 equatorial; C11 on N10 equatorial", "energy_above_the_lowest_ev": 0.011}
{"conformer": "3", "shape": "C2-C3-C4-N5 -47°; C3-C4-N5-H18 68°; C3-C4-O6-H20 49°; C1 on C2 equatorial; C4 on C3 equatorial; C11 on N10 equatorial", "energy_above_the_lowest_ev": 0.041}
{"conformer": "4", "shape": "C2-C3-C4-N5 179°; C3-C4-N5-H18 -170°; C3-C4-O6-H20 179°; C1 on C2 equatorial; C4 on C3 equatorial; C11 on N10 axial", "energy_above_the_lowest_ev": 0.065}
{"conformer": "5", "shape": "C2-C3-C4-N5 180°; C3-C4-N5-H18 -176°; C3-C4-O6-H20 63°; C1 on C2 equatorial; C4 on C3 equatorial; C11 on N10 axial", "energy_above_the_lowest_ev": 0.090}

## C[C@H]1[C@@H]([C@H](N)O)CCCN1C

{"conformer": "1", "shape": "C2-C3-C4-N5 179°; C3-C4-N5-H18 170°; C3-C4-O6-H20 -27°; C1 on C2 equatorial; C4 on C3 axial; C11 on N10 equatorial; hydrogen bond O6-H···N10 1.90 Å", "energy_above_the_lowest_ev": 0.000}
{"conformer": "2", "shape": "C2-C3-C4-N5 174°; C3-C4-N5-H18 82°; C3-C4-O6-H20 -25°; C1 on C2 equatorial; C4 on C3 axial; C11 on N10 equatorial; hydrogen bond O6-H···N10 1.88 Å", "energy_above_the_lowest_ev": 0.137}
{"conformer": "3", "shape": "C2-C3-C4-N5 -50°; C3-C4-N5-H18 -174°; C3-C4-O6-H20 56°; C1 on C2 axial; C4 on C3 equatorial; C11 on N10 equatorial", "energy_above_the_lowest_ev": 0.163}
{"conformer": "4", "shape": "C2-C3-C4-N5 42°; C3-C4-N5-H18 -9°; C3-C4-O6-H20 146°; C1 on C2 equatorial; C4 on C3 axial; C11 on N10 equatorial; hydrogen bond N5-H···N10 2.09 Å", "energy_above_the_lowest_ev": 0.200}
{"conformer": "5", "shape": "C2-C3-C4-N5 -56°; C3-C4-N5-H18 54°; C3-C4-O6-H20 75°; C1 on C2 axial; C4 on C3 equatorial; C11 on N10 equatorial", "energy_above_the_lowest_ev": 0.205}

## C=CCNC(=S)NCN

{"conformer": "1", "shape": "C1-C2-C3-N4 -3°; C2-C3-N4-C5 -82°; C3-N4-C5-S6 -167°; N4-C5-N7-C8 175°; C5-N7-C8-N9 -70°", "energy_above_the_lowest_ev": 0.000}
{"conformer": "2", "shape": "C1-C2-C3-N4 6°; C2-C3-N4-C5 -95°; C3-N4-C5-S6 -5°; N4-C5-N7-C8 24°; C5-N7-C8-N9 -74°; hydrogen bond N4-H···N9 2.06 Å", "energy_above_the_lowest_ev": 0.029}
{"conformer": "3", "shape": "C1-C2-C3-N4 119°; C2-C3-N4-C5 162°; C3-N4-C5-S6 -4°; N4-C5-N7-C8 23°; C5-N7-C8-N9 -73°; hydrogen bond N4-H···N9 2.07 Å", "energy_above_the_lowest_ev": 0.031}
{"conformer": "4", "shape": "C1-C2-C3-N4 -113°; C2-C3-N4-C5 88°; C3-N4-C5-S6 6°; N4-C5-N7-C8 -25°; C5-N7-C8-N9 73°; hydrogen bond N4-H···N9 2.06 Å", "energy_above_the_lowest_ev": 0.067}
{"conformer": "5", "shape": "C1-C2-C3-N4 -118°; C2-C3-N4-C5 -170°; C3-N4-C5-S6 -178°; N4-C5-N7-C8 -179°; C5-N7-C8-N9 72°", "energy_above_the_lowest_ev": 0.081}

## CS(=O)(=O)CN(C=O)CCC(=O)O

{"conformer": "1", "shape": "C1-S2-C5-N6 61°; S2-C5-N6-C7 -92°; C5-N6-C7-O8 7°; C5-N6-C9-C10 -84°; N6-C9-C10-C11 -58°; hydrogen bond O13-H···O3 1.84 Å", "energy_above_the_lowest_ev": 0.000}
{"conformer": "2", "shape": "C1-S2-C5-N6 -76°; S2-C5-N6-C7 89°; C5-N6-C7-O8 -6°; C5-N6-C9-C10 76°; N6-C9-C10-C11 -82°", "energy_above_the_lowest_ev": 0.013}
{"conformer": "3", "shape": "C1-S2-C5-N6 71°; S2-C5-N6-C7 -94°; C5-N6-C7-O8 -2°; C5-N6-C9-C10 108°; N6-C9-C10-C11 -66°", "energy_above_the_lowest_ev": 0.048}
{"conformer": "4", "shape": "C1-S2-C5-N6 63°; S2-C5-N6-C7 80°; C5-N6-C7-O8 -176°; C5-N6-C9-C10 -110°; N6-C9-C10-C11 68°", "energy_above_the_lowest_ev": 0.091}

## C=C(Br)/C=C\C1CCC1

{"conformer": "1", "shape": "C1-C2-C4-C5 -45°; C4-C5-C6-C7 -146°", "energy_above_the_lowest_ev": 0.000}
{"conformer": "2", "shape": "C1-C2-C4-C5 -44°; C4-C5-C6-C7 -152°", "energy_above_the_lowest_ev": 0.047}
{"conformer": "3", "shape": "C1-C2-C4-C5 47°; C4-C5-C6-C7 141°", "energy_above_the_lowest_ev": 0.052}
{"conformer": "4", "shape": "C1-C2-C4-C5 -48°; C4-C5-C6-C7 -55°", "energy_above_the_lowest_ev": 0.111}
{"conformer": "5", "shape": "C1-C2-C4-C5 -72°; C4-C5-C6-C7 -34°", "energy_above_the_lowest_ev": 0.177}

## CCO[C@]1(C)[C@H](N(CC)C(C)=O)[C@@H](O)CS[C@H]1NN

{"conformer": "1", "shape": "C1-C2-O3-C4 171°; C2-O3-C4-C5 -68°; C4-C6-N7-C8 119°; C6-N7-C8-C9 -78°; C6-N7-C10-C11 173°; O3 on C4 equatorial; C5 on C4 axial; N7 on C6 axial; O14 on C13 axial; N18 on C17 equatorial", "energy_above_the_lowest_ev": 0.000}
{"conformer": "2", "shape": "C1-C2-O3-C4 168°; C2-O3-C4-C5 38°; C4-C6-N7-C8 -69°; C6-N7-C8-C9 -99°; C6-N7-C10-C11 -176°", "energy_above_the_lowest_ev": 0.022}
{"conformer": "3", "shape": "C1-C2-O3-C4 174°; C2-O3-C4-C5 -146°; C4-C6-N7-C8 117°; C6-N7-C8-C9 -84°; C6-N7-C10-C11 -178°", "energy_above_the_lowest_ev": 0.037}
{"conformer": "4", "shape": "C1-C2-O3-C4 76°; C2-O3-C4-C5 26°; C4-C6-N7-C8 -61°; C6-N7-C8-C9 -104°; C6-N7-C10-C11 -175°; hydrogen bond O14-H···O12 2.09 Å", "energy_above_the_lowest_ev": 0.122}
{"conformer": "5", "shape": "C1-C2-O3-C4 -108°; C2-O3-C4-C5 48°; C4-C6-N7-C8 -72°; C6-N7-C8-C9 -96°; C6-N7-C10-C11 -179°; hydrogen bond N19-H···O3 2.10 Å", "energy_above_the_lowest_ev": 0.156}